Calculated isomers (isolated molecules, 298.15 K, from a machine-learned potential, ±1 kJ/mol)

C12H18N4O4S:

{"isomer": "CN[C@@H]1CC[C@@](C(=O)O)(S(=O)(=O)Nc2cncnc2)CC1", "relative_enthalpy_kj_per_mol": 3}
{"isomer": "CN[C@@H]1CC[C@](C(=O)O)(S(=O)(=O)Nc2cncnc2)CC1", "relative_enthalpy_kj_per_mol": 0}

C6H8FNO:

{"isomer": "C=C(/C=C\\CF)C(N)=O", "relative_enthalpy_kj_per_mol": 9}
{"isomer": "C=C(/C=C/CF)C(N)=O", "relative_enthalpy_kj_per_mol": 0}